Calculated proton affinities (gas phase, 298.15 K, ±0.5 kcal/mol):

**C=CC(Cl)SC#N**

| ion formed | atom | proton affinity (kcal/mol) |
| --- | --- | --- |
| C=CC(Cl)SC#[NH+] | N | 189.3 |
| C=CC(Cl)[SH+]C#N | S | 164.0 |

**OB(O)c1cncnc1**

| ion formed | atom | proton affinity (kcal/mol) |
| --- | --- | --- |
| OB(O)c1cnc[nH+]c1 | N | 219.5 |

**O=C(O)c1ccnc(C(F)(F)F)n1**

| ion formed | atom | proton affinity (kcal/mol) |
| --- | --- | --- |
| O=C(O)c1ccnc(C(F)(F)F)[nH+]1 | N | 201.6 |
| O=C(O)c1cc[nH+]c(C(F)(F)F)n1 | N | 198.1 |
| OC(=[OH+])c1ccnc(C(F)(F)F)n1 | O | 187.9 |

**CCCCc1cccc(N)c1**

| ion formed | atom | proton affinity (kcal/mol) |
| --- | --- | --- |
| CCCCc1cccc([NH3+])c1 | N | 213.0 |